**Computed reaction enthalpies from bond strengths (isolated molecules, 298.15 K, bond dissociation enthalpies in kJ/mol, from a machine-learned potential, ±2 kJ/mol)**

CC(=O)ON1CC(C(C)=O)CC1=O + Cl → CC(=O)Cl + CC(=O)ON1CCCC1=O
Broken: C-C in CC(=O)ON1CC(C(C)=O)CC1=O 334.2, Cl-H in Cl 431.1
Formed: C-Cl in CC(=O)Cl 352.4, C-H in CC(=O)ON1CCCC1=O 414.6
ΔH = 765.3 - 767.0 = -1.7 kJ/mol